## Geometry, calculated (gas phase, Å, at the energy minimum)

### NC[C@H](N)CCC(=O)O, C5H12N2O2

21
NC[C@H](N)CCC(=O)O C5H12N2O2
H 1.873 0.824 1.585
N 1.641 0.299 0.752
H -0.899 2.229 -0.490
O -1.448 -3.168 1.477
N 1.029 2.168 -1.438
C -1.447 -1.966 0.861
H 0.601 1.754 -2.256
H 0.539 -0.473 -1.504
H 0.481 2.744 0.479
C -0.274 -1.821 -0.066
H -0.373 0.569 1.192
C 0.155 2.023 -0.272
H -1.149 -0.151 -1.094
O -2.309 -1.148 1.055
C -0.179 -0.437 -0.682
H 0.633 -2.047 0.494
C 0.282 0.620 0.320
H -2.231 -3.180 2.040
H 2.279 0.613 0.028
H -0.376 -2.596 -0.827
H 1.173 3.144 -1.654

Rotational constants (GHz): 3.523, 0.767, 0.730

### NC[C@H](N)CCCO, C5H14N2O

22
NC[C@H](N)CCCO C5H14N2O
H -0.727 -0.267 -1.370
H 2.981 -0.502 -1.187
H -0.809 1.476 -1.413
H 2.034 -0.527 0.292
N -1.384 1.887 0.873
H 0.060 -1.803 1.619
O 1.399 -1.756 -1.243
C 1.963 -0.539 -0.802
C -1.416 -0.519 1.018
C -0.603 0.686 0.567
C -0.297 0.637 -0.937
H 0.622 -1.909 -0.681
H 1.290 0.744 -2.373
H -1.767 -0.356 2.044
H -1.225 -2.559 0.989
H 1.650 1.578 -0.867
H -0.921 2.707 0.503
N -0.630 -1.749 0.879
H -1.456 2.020 1.874
H -2.297 -0.595 0.382
C 1.187 0.680 -1.289
H 0.347 0.667 1.120

Rotational constants (GHz): 2.595, 1.485, 1.050

### NC[C@H](N)Cc1ccccc1, C9H14N2

25
NC[C@H](N)Cc1ccccc1 C9H14N2
C -0.719 -3.143 -0.325
H -2.068 -4.170 0.995
C 1.053 0.164 0.279
C -0.515 -1.235 1.680
H -1.884 -2.466 2.781
H 0.652 -1.910 -1.420
H 1.995 -0.122 -0.194
H -0.791 -3.884 -1.108
H 0.039 3.972 -0.949
C 1.297 2.374 -0.859
H -1.411 0.917 0.361
H 2.134 2.028 -1.468
C -1.332 -2.348 1.859
N -0.836 1.698 0.069
H -1.390 2.224 -0.596
H -0.434 -0.492 2.464
C -1.437 -3.304 0.857
C 0.365 1.203 -0.602
H 1.263 4.072 -2.001
H 1.290 0.628 1.238
N 0.599 3.430 -1.593
C 0.207 -1.060 0.500
H 1.698 2.715 0.102
H 0.131 0.739 -1.570
C 0.094 -2.030 -0.499

Rotational constants (GHz): 2.978, 0.524, 0.497

### NC[C@H](O)CC=O, C4H9NO2

16
NC[C@H](O)CC=O C4H9NO2
H 0.065 1.164 2.094
O 0.817 -1.012 0.926
H 1.993 1.103 0.631
H -0.988 -1.747 -2.562
C 0.003 1.191 1.002
H 0.383 0.130 -1.489
C -0.728 -1.667 -1.493
C -0.289 -0.218 0.527
H 1.421 2.626 0.676
H -1.198 -0.572 1.025
O -0.641 -2.671 -0.820
H -1.339 0.341 -1.286
C -0.492 -0.281 -0.978
H -0.832 1.838 0.729
N 1.214 1.689 0.358
H 0.612 -1.914 0.660

Rotational constants (GHz): 5.654, 1.592, 1.423

### NC[C@H](O)CCCl, C4H10ClNO

17
NC[C@H](O)CCCl C4H10ClNO
H 0.890 -1.894 -0.223
N 2.282 -0.715 0.958
Cl -3.359 1.301 -1.498
C 0.029 -0.246 0.208
H -2.262 -0.763 -1.275
O 0.094 -1.446 -0.537
C -0.887 0.718 -0.518
H -0.470 0.932 -1.504
C 1.427 0.324 0.384
C -2.276 0.139 -0.674
H -0.388 -0.455 1.205
H 1.379 1.241 0.978
H -2.730 -0.076 0.289
H 1.818 0.577 -0.602
H 2.135 -0.790 1.956
H -0.941 1.656 0.036
H 3.259 -0.504 0.817

Rotational constants (GHz): 7.189, 0.757, 0.711

### NC[C@H](O)COc1ccccc1, C9H13NO2

25
NC[C@H](O)COc1ccccc1 C9H13NO2
H -1.306 0.054 2.152
H -0.612 2.041 -2.127
O -1.474 -1.147 -2.613
H 2.261 -0.752 4.403
H -2.259 -0.844 -2.133
H 1.242 0.425 -1.453
H -2.131 1.105 -0.544
H 0.042 -0.076 -3.422
N -2.447 1.102 -1.503
C 2.459 -0.758 2.267
C 1.758 -0.625 3.455
H -3.110 1.851 -1.629
C 0.397 -0.329 3.413
H 0.821 -1.308 -1.428
C 0.463 -0.298 1.007
C -0.250 -0.167 2.200
C -0.560 -0.082 -2.509
H -0.165 -0.228 4.331
H 2.390 -0.707 0.125
C 0.420 -0.294 -1.370
H 3.514 -0.990 2.283
H -1.707 1.487 -3.397
O -0.255 -0.109 -0.135
C -1.311 1.248 -2.411
C 1.822 -0.597 1.036

Rotational constants (GHz): 2.301, 0.461, 0.418